## Calculated enthalpies of isomers (isolated molecules, 298.15 K)

### C16H14FN3O3 (±1.4 kJ/mol)

{"isomer": "C#C[C@H](c1cnnc2ncccc12)[C@@H]1CCCO[C@]1(F)C(=O)O", "enthalpy_above_the_lowest_of_these_kj_per_mol": 11.6}
{"isomer": "C#C[C@H](c1cnnc2ncccc12)[C@H]1CCCO[C@@]1(F)C(=O)O", "enthalpy_above_the_lowest_of_these_kj_per_mol": 7.6}
{"isomer": "C#C[C@H](c1cnnc2ncccc12)[C@@H]1CCCO[C@@]1(F)C(=O)O", "enthalpy_above_the_lowest_of_these_kj_per_mol": 3.1}
{"isomer": "C#C[C@H](c1cnnc2ncccc12)[C@H]1CCCO[C@]1(F)C(=O)O", "enthalpy_above_the_lowest_of_these_kj_per_mol": 0.0}

### C11H15NO2 (±3 kJ/mol)

{"isomer": "Cc1ccc(C/C(CCO)=N\\O)cc1", "enthalpy_above_the_lowest_of_these_kj_per_mol": 212.5}
{"isomer": "CN(C)CC(=O)OCc1ccccc1", "enthalpy_above_the_lowest_of_these_kj_per_mol": 111.5}
{"isomer": "COC(=O)[C@H]1CC[C@@]2(C#N)CCC[C@@H]12", "enthalpy_above_the_lowest_of_these_kj_per_mol": 49.4}
{"isomer": "CC(=O)O[C@H](N)Cc1ccc(C)cc1", "enthalpy_above_the_lowest_of_these_kj_per_mol": 0.0}

### C12H22ClN3O4 (±1.3 kJ/mol)

{"isomer": "C[C@](N)(Cl)[C@@]1(O)[C@H](C(N)=O)CC[C@H](O)O[C@H]2CCN[C@H]21", "enthalpy_above_the_lowest_of_these_kj_per_mol": 30.0}
{"isomer": "C[C@](N)(Cl)[C@]1(O)[C@H](C(N)=O)CC[C@H](O)O[C@@H]2CCN[C@H]21", "enthalpy_above_the_lowest_of_these_kj_per_mol": 20.0}
{"isomer": "C[C@](N)(Cl)[C@]1(O)[C@@H](C(N)=O)CC[C@@H](O)O[C@@H]2CCN[C@H]21", "enthalpy_above_the_lowest_of_these_kj_per_mol": 13.3}
{"isomer": "C[C@](N)(Cl)[C@]1(O)[C@H]2NCC[C@@H]2O[C@H](O)CC[C@@H]1C(N)=O", "enthalpy_above_the_lowest_of_these_kj_per_mol": 0.0}

### C11H16N4O3S2 (±1.3 kJ/mol)

{"isomer": "NC(=O)[C@H]1CCS[C@H](CO)C[C@H]1C(=O)Nc1ncsn1", "enthalpy_above_the_lowest_of_these_kj_per_mol": 6.4}
{"isomer": "NC(=O)[C@H]1CCS[C@@H](CO)C[C@@H]1C(=O)Nc1ncsn1", "enthalpy_above_the_lowest_of_these_kj_per_mol": 4.1}
{"isomer": "NC(=O)[C@H]1CCS[C@H](CO)C[C@@H]1C(=O)Nc1ncsn1", "enthalpy_above_the_lowest_of_these_kj_per_mol": 3.7}
{"isomer": "NC(=O)[C@H]1CCS[C@@H](CO)C[C@H]1C(=O)Nc1ncsn1", "enthalpy_above_the_lowest_of_these_kj_per_mol": 0.0}

### C5H6BNO4 (±0.9 kJ/mol)

{"isomer": "N#CCC(=O)/C=C(/O)B(O)O", "enthalpy_above_the_lowest_of_these_kj_per_mol": 8.9}
{"isomer": "N#CCC(=O)/C=C(\\O)B(O)O", "enthalpy_above_the_lowest_of_these_kj_per_mol": 0.0}

### C20H27N3O (±1.4 kJ/mol)

{"isomer": "CNc1c([C@H](O)[C@H]2CC[C@H]3NC[C@@H]3C2)ccc2ccc(CN)cc12", "enthalpy_above_the_lowest_of_these_kj_per_mol": 40.0}
{"isomer": "CNc1c([C@H](O)[C@H]2CC[C@@H]3NC[C@H]3C2)ccc2ccc(CN)cc12", "enthalpy_above_the_lowest_of_these_kj_per_mol": 23.9}
{"isomer": "CNc1c([C@H](O)[C@H]2CC[C@@H]3NC[C@@H]3C2)ccc2ccc(CN)cc12", "enthalpy_above_the_lowest_of_these_kj_per_mol": 3.2}
{"isomer": "CNc1c([C@H](O)[C@@H]2CC[C@H]3NC[C@H]3C2)ccc2ccc(CN)cc12", "enthalpy_above_the_lowest_of_these_kj_per_mol": 0.0}

### C3H5BF3NO4 (±0.9 kJ/mol)

{"isomer": "O/N=C(\\COC(F)(F)F)B(O)O", "enthalpy_above_the_lowest_of_these_kj_per_mol": 3.5}
{"isomer": "O/N=C(/COC(F)(F)F)B(O)O", "enthalpy_above_the_lowest_of_these_kj_per_mol": 0.0}

### C8H11NO3 (±0.9 kJ/mol)

{"isomer": "C=C(C)C(=O)/C=C/[C@H](O)C(N)=O", "enthalpy_above_the_lowest_of_these_kj_per_mol": 15.5}
{"isomer": "C=C(C)C(=O)/C=C\\[C@H](O)C(N)=O", "enthalpy_above_the_lowest_of_these_kj_per_mol": 0.0}